## Isomers, calculated (isolated molecules, 298.15 K)

### C7H12N2O4 (±0.6 kcal/mol)

isomer	ΔH relative to the lowest isomer listed (kcal/mol)
NC(=O)C[C@H]1CCO[C@H]([N+](=O)[O-])C1	75.3
CC(=O)NN1CCO[C@H](C(=O)O)C1	37.9
CC(=O)CNC(=O)OCNC(C)=O	0.0
CC(=O)CNC(=O)NCOC(C)=O	1.7

### C17H18N4O2 (±0.3 kcal/mol)

isomer	ΔH relative to the lowest isomer listed (kcal/mol)
O=C(Oc1cncc2c1C[C@H]1NCN[C@H]1CC2)c1cccnc1	0.6
O=C(Oc1cncc2c1C[C@H]1NCN[C@@H]1CC2)c1cccnc1	0.0

### C12H14N2O2S (±0.3 kcal/mol)

isomer	ΔH relative to the lowest isomer listed (kcal/mol)
O=C(O[C@H]1CCSC1)[C@@H]1CNc2cccnc21	0.0
O=C(O[C@H]1CCSC1)[C@H]1CNc2cccnc21	0.2

### C15H11NO2 (±0.8 kcal/mol)

isomer	ΔH relative to the lowest isomer listed (kcal/mol)
N#Cc1ccc([C@H](C(=O)O)c2ccccc2)cc1	16.7
O=C(O)c1c[nH]c2cc(-c3ccccc3)ccc12	0.0
CC(=O)c1cccc(O)c1C#Cc1ccncc1	60.7